# Electron affinities of radicals, computed (gas phase, 298.15 K, from a machine-learned potential, ±2 kJ/mol)

radical,anion,electron affinity (kJ/mol)
CC(=O)Nc1cc([NH])oc1OC(C)=O,CC(=O)Nc1cc([NH-])oc1OC(C)=O,154.6
[CH2]C(=O)Nc1cc(OC(C)=O)oc1C,[CH2-]C(=O)Nc1cc(OC(C)=O)oc1C,179.1
[CH2]C(=O)Nc1cc(N)oc1OC(C)=O,[CH2-]C(=O)Nc1cc(N)oc1OC(C)=O,183.7
[CH2]C(=O)Nc1oc(C(=O)O)cc1N(C)C,[CH2-]C(=O)Nc1oc(C(=O)O)cc1N(C)C,219.3
CC(=O)[N]c1cc(N)oc1OC(C)=O,CC(=O)[N-]c1cc(N)oc1OC(C)=O,222.7
[CH2]C(=O)Nc1cc([N+](=O)[O-])oc1C(C)C,[CH2-]C(=O)Nc1cc([N+](=O)[O-])oc1C(C)C,224.9
[CH2]C(=O)Oc1cc(NC(C)=O)c(C)o1,[CH2-]C(=O)Oc1cc(NC(C)=O)c(C)o1,242.4
CC(=O)[N]c1cc(OC(C)=O)oc1C,CC(=O)[N-]c1cc(OC(C)=O)oc1C,243.9
CC(=O)[N]c1oc(C(=O)O)cc1N(C)C,CC(=O)[N-]c1oc(C(=O)O)cc1N(C)C,244.1
[CH2]C(=O)Oc1oc(N)cc1NC(C)=O,[CH2-]C(=O)Oc1oc(N)cc1NC(C)=O,256.2
CC(=O)[N]c1cc([N+](=O)[O-])oc1C(C)C,CC(=O)[N-]c1cc([N+](=O)[O-])oc1C(C)C,301.1
CC(=O)Nc1oc(C([O])=O)cc1N(C)C,CC(=O)Nc1oc(C(=O)[O-])cc1N(C)C,368.2